## Vibrations of O=C(C[C@@]12CC[C@@H](C[C@@H]3NCCS3)N[C@@H]1OCN2)c1ccnnc1, C16H23N5O2S, calculated (gas phase, harmonic)

Harmonic vibrations (cm^-1): 11, 24, 32, 43, 66, 76, 86, 116, 137, 146, 157, 167, 188, 193, 246, 264, 273, 279, 314, 358, 371, 389, 399, 417, 461, 469, 472, 492, 506, 574, 594, 601, 621, 668, 693, 708, 718, 730, 737, 762, 764, 787, 818, 826, 840, 857, 877, 896, 907, 922, 944, 951, 965, 973, 975, 985, 994, 1000, 1020, 1028, 1040, 1061, 1066, 1071, 1084, 1089, 1106, 1117, 1127, 1128, 1160, 1168, 1173, 1195, 1199, 1207, 1218, 1227, 1239, 1248, 1269, 1279, 1281, 1307, 1314, 1321, 1332, 1344, 1353, 1364, 1368, 1377, 1385, 1398, 1402, 1407, 1412, 1430, 1447, 1468, 1473, 1474, 1489, 1491, 1496, 1497, 1506, 1516, 1537, 1595, 1628, 1756, 2995, 3010, 3028, 3030, 3049, 3051, 3059, 3066, 3069, 3071, 3074, 3077, 3083, 3093, 3114, 3129, 3131, 3192, 3209, 3211, 3481, 3530, 3543
Zero-point energy: 248.5 kcal/mol
Entropy at 298.15 K (vibrations below 60 cm^-1 counted as 60): 636.4 J/(mol K)
Rotational constants (GHz): 0.434, 0.089, 0.082